Conformers, computed (isolated molecules, atoms numbered as in the SMILES, hydrogens last, ±0.4 kJ/mol)

**CN(c1c[nH]cn1)[C@H]1SCC[C@H]2C[C@H](OC(F)(F)F)S[C@H]21**

| conformer | shape | relative energy (kJ/mol) |
| --- | --- | --- |
| 1 | C1-N2-C3-C4 11°; C1-N2-C8-S9 -60°; C13-C14-O15-C16 103°; C14-O15-C16-F17 64°; N2 on C8 equatorial; C13 on C12 equatorial; S20 on C21 axial | 0.0 |
| 2 | C1-N2-C3-C4 -8°; C1-N2-C8-S9 -34°; C13-C14-O15-C16 151°; C14-O15-C16-F17 56° | 5.1 |
| 3 | C1-N2-C3-C4 8°; C1-N2-C8-S9 -46°; C13-C14-O15-C16 150°; C14-O15-C16-F17 -65° | 8.4 |
| 4 | C1-N2-C3-C4 11°; C1-N2-C8-S9 -60°; C13-C14-O15-C16 -85°; C14-O15-C16-F17 159°; N2 on C8 equatorial; C13 on C12 equatorial; S20 on C21 axial | 9.9 |
| 5 | C1-N2-C3-C4 -109°; C1-N2-C8-S9 65°; C13-C14-O15-C16 104°; C14-O15-C16-F17 62° | 12.3 |

**CN(c1c[nH]cn1)[C@H]1SCC[C@H]2C[C@H](OC(F)(F)F)S[C@@H]21**

| conformer | shape | relative energy (kJ/mol) |
| --- | --- | --- |
| 1 | C1-N2-C3-C4 -8°; C1-N2-C8-S9 -60°; C13-C14-O15-C16 153°; C14-O15-C16-F17 176°; N2 on C8 equatorial; C13 on C12 equatorial; S20 on C21 equatorial | 0.0 |
| 2 | C1-N2-C3-C4 148°; C1-N2-C8-S9 -68°; C13-C14-O15-C16 107°; C14-O15-C16-F17 63°; N2 on C8 equatorial; C13 on C12 equatorial; S20 on C21 equatorial | 4.7 |
| 3 | C1-N2-C3-C4 5°; C1-N2-C8-S9 -76°; C13-C14-O15-C16 106°; C14-O15-C16-F17 -57°; N2 on C8 equatorial; C13 on C12 equatorial; S20 on C21 equatorial | 7.2 |